Computed conformers (isolated molecules, atoms numbered as in the SMILES, hydrogens last, machine-learned potential, ±0.4 kJ/mol):

**C[S@@](=O)[C@H]1C(=O)OC[C@@H]1CCO**

| conformer | shape | relative energy (kJ/mol) |
| --- | --- | --- |
| 1 | C1-S2-C4-C5 82°; C8-C9-C10-C11 174°; C9-C10-C11-O12 67°; C10-C11-O12-H24 -94°; hydrogen bond O12-H···O3 1.80 Å | 0.00 |
| 2 | C1-S2-C4-C5 76°; C8-C9-C10-C11 71°; C9-C10-C11-O12 -62°; C10-C11-O12-H24 -178° | 13.28 |
| 3 | C1-S2-C4-C5 76°; C8-C9-C10-C11 69°; C9-C10-C11-O12 -62°; C10-C11-O12-H24 -78° | 16.89 |
| 4 | C1-S2-C4-C5 73°; C8-C9-C10-C11 -86°; C9-C10-C11-O12 55°; C10-C11-O12-H24 176° | 17.40 |
| 5 | C1-S2-C4-C5 77°; C8-C9-C10-C11 64°; C9-C10-C11-O12 56°; C10-C11-O12-H24 61° | 17.47 |

**C[S@@](=O)[C@@H]1C(=O)OC[C@H]1Cc1ccccc1**

| conformer | shape | relative energy (kJ/mol) |
| --- | --- | --- |
| 1 | C1-S2-C4-C5 -59°; C8-C9-C10-C11 175°; C9-C10-C11-C12 71° | 0.00 |
| 2 | C1-S2-C4-C5 -58°; C8-C9-C10-C11 -66°; C9-C10-C11-C12 108° | 2.46 |
| 3 | C1-S2-C4-C5 52°; C8-C9-C10-C11 69°; C9-C10-C11-C12 89° | 5.86 |
| 4 | C1-S2-C4-C5 45°; C8-C9-C10-C11 -63°; C9-C10-C11-C12 102° | 6.13 |
| 5 | C1-S2-C4-C5 -56°; C8-C9-C10-C11 60°; C9-C10-C11-C12 -88° | 6.98 |

**C[S@@](=O)[C@H]1C(=O)OC[C@@H]1Cc1ccccc1**

| conformer | shape | relative energy (kJ/mol) |
| --- | --- | --- |
| 1 | C1-S2-C4-C5 75°; C8-C9-C10-C11 -69°; C9-C10-C11-C12 -90° | 0.00 |
| 2 | C1-S2-C4-C5 77°; C8-C9-C10-C11 63°; C9-C10-C11-C12 75° | 2.65 |
| 3 | C1-S2-C4-C5 77°; C8-C9-C10-C11 67°; C9-C10-C11-C12 70° | 3.35 |
| 4 | C1-S2-C4-C5 79°; C8-C9-C10-C11 -172°; C9-C10-C11-C12 132° | 4.19 |

**C[S@@](=O)[C@H]1C(=O)OC[C@H]1Cc1ccccc1**

| conformer | shape | relative energy (kJ/mol) |
| --- | --- | --- |
| 1 | C1-S2-C4-C5 73°; C8-C9-C10-C11 -67°; C9-C10-C11-C12 -73° | 0.00 |
| 2 | C1-S2-C4-C5 67°; C8-C9-C10-C11 -63°; C9-C10-C11-C12 -77° | 4.50 |
| 3 | C1-S2-C4-C5 73°; C8-C9-C10-C11 -165°; C9-C10-C11-C12 -106° | 5.58 |
| 4 | C1-S2-C4-C5 73°; C8-C9-C10-C11 -163°; C9-C10-C11-C12 -103° | 5.59 |

**C[S@@](=O)[C@@H]1C(=O)OC[C@H]1c1ccc(N)cc1**

| conformer | shape | relative energy (kJ/mol) |
| --- | --- | --- |
| 1 | C1-S2-C4-C5 -57°; C8-C9-C10-C11 -144°; C12-C13-N14-H26 -27° | 0.00 |
| 2 | C1-S2-C4-C5 -60°; C8-C9-C10-C11 60°; C12-C13-N14-H26 157° | 6.11 |
| 3 | C1-S2-C4-C5 -58°; C8-C9-C10-C11 56°; C12-C13-N14-H26 -27° | 6.20 |
| 4 | C1-S2-C4-C5 49°; C8-C9-C10-C11 39°; C12-C13-N14-H26 26° | 6.43 |

**C[S@@](=O)[C@H]1C(=O)OC[C@@H]1c1ccc(N)cc1**

| conformer | shape | relative energy (kJ/mol) |
| --- | --- | --- |
| 1 | C1-S2-C4-C5 78°; C8-C9-C10-C11 -34°; C12-C13-N14-H26 -157° | 0.00 |
| 2 | C1-S2-C4-C5 78°; C8-C9-C10-C11 -32°; C12-C13-N14-H26 157° | 0.19 |
| 3 | C1-S2-C4-C5 165°; C8-C9-C10-C11 119°; C12-C13-N14-H26 -26° | 3.45 |
| 4 | C1-S2-C4-C5 79°; C8-C9-C10-C11 -55°; C12-C13-N14-H26 -157° | 4.81 |
| 5 | C1-S2-C4-C5 167°; C8-C9-C10-C11 138°; C12-C13-N14-H26 -26° | 5.69 |